# Computed conformers (gas phase, atoms numbered as in the SMILES, hydrogens last, ±0.004 eV)

## N#CC1CCN(S)CC1

conformer	shape	energy above the lowest (eV)
1	C5-N6-S7-H15 65°; C2 on C3 axial; S7 on N6 equatorial	0.000
2	C5-N6-S7-H15 64°; C2 on C3 equatorial; S7 on N6 equatorial	0.013
3	C5-N6-S7-H15 -67°; C2 on C3 axial; S7 on N6 axial	0.087
4	C5-N6-S7-H15 -117°; C2 on C3 axial; S7 on N6 equatorial	0.118
5	C5-N6-S7-H15 117°; C2 on C3 equatorial; S7 on N6 equatorial	0.121

## N#CC1CCNCC1

conformer	shape	energy above the lowest (eV)
1	C2 on C3 axial	0.000
2	C2 on C3 equatorial	0.040
3	C2 on C3 axial	0.049
4	differs in other angles	0.323

## N#CN1CCC(CN)CC1

conformer	shape	energy above the lowest (eV)
1	C5-C6-C7-N8 61°; C6-C7-N8-H18 -170°	0.000
2	C5-C6-C7-N8 -174°; C6-C7-N8-H18 71°	0.009
3	C5-C6-C7-N8 175°; C6-C7-N8-H18 77°	0.014
4	C5-C6-C7-N8 176°; C6-C7-N8-H18 62°	0.023
5	C5-C6-C7-N8 -175°; C6-C7-N8-H18 -64°	0.031

## N#CN1CCC(CO)CC1

conformer	shape	energy above the lowest (eV)
1	C5-C6-C7-O8 -176°; C6-C7-O8-H18 -178°	0.000
2	C5-C6-C7-O8 -62°; C6-C7-O8-H18 179°	0.005
3	C5-C6-C7-O8 62°; C6-C7-O8-H18 180°	0.019
4	C5-C6-C7-O8 -63°; C6-C7-O8-H18 78°	0.029
5	C5-C6-C7-O8 64°; C6-C7-O8-H18 -75°	0.039

## N#CN1CCC(F)CC1

conformer	shape	energy above the lowest (eV)
1	differs in other angles	0.000
2	differs in other angles	0.011
3	differs in other angles	0.040

## N#CN1CCC(O)CC1

conformer	shape	energy above the lowest (eV)
1	C5-C6-O7-H15 178°	0.000
2	C5-C6-O7-H15 -59°	0.013
3	C5-C6-O7-H15 -58°	0.022
4	C5-C6-O7-H15 -62°	0.069
5	C5-C6-O7-H15 -175°	0.251